Reaction thermochemistry (computed, isolated molecules, 298.15 K, machine-learned potential, ±0.7 kcal/mol):

reaction: ΔH (kcal/mol)
CC(=O)COC(=O)C(N)Br + hydrogen cyanide, C#N ⇌ CC(O)(C#N)COC(=O)C(N)Br: -12.7
CC(=O)COC(=O)C(N)Br + methylamine, CN ⇌ CN=C(C)COC(=O)C(N)Br + water, O: -1.0